Geometry (calculated, isolated molecules, Å, at the energy minimum):

**O=C(O)c1ccc(Cc2ccccc2)cc1, C14H12O2**

28
O=C(O)c1ccc(Cc2ccccc2)cc1 C14H12O2
C 1.703 -0.849 0.837
H 3.361 0.670 4.000
H 1.767 -1.425 -1.212
C 2.998 -0.343 0.785
C -0.259 0.700 -0.779
C 1.047 -1.430 -0.390
C 3.597 0.202 1.919
H -3.288 -1.270 -2.135
H 0.581 1.258 -0.386
H 3.544 -0.374 -0.149
C 2.900 0.246 3.119
H 4.604 0.591 1.860
C 1.604 -0.259 3.181
H -1.430 2.454 -1.180
C -2.479 0.661 -1.711
O -4.680 0.765 -2.625
O -3.647 2.678 -2.093
C 1.011 -0.800 2.049
C -1.298 -1.398 -1.316
H -4.490 3.002 -2.432
C -1.388 1.376 -1.219
H -1.264 -2.479 -1.351
H 0.789 -2.476 -0.211
C -2.431 -0.731 -1.757
H 1.056 -0.228 4.112
C -0.197 -0.693 -0.827
C -3.709 1.332 -2.189
H -0.001 -1.182 2.099

Rotational constants (GHz): 1.454, 0.227, 0.214

**CC(=O)C[C@@](N)(C#N)CCc1ccccc1, C13H16N2O**

32
CC(=O)C[C@@](N)(C#N)CCc1ccccc1 C13H16N2O
H 2.487 -0.430 0.147
C 0.730 1.935 0.101
H -2.186 0.846 -1.496
H 0.121 2.334 -2.484
H 1.626 1.504 1.986
H -0.726 -2.115 -0.889
H -0.193 3.731 -1.687
C 0.720 -0.308 1.364
C 1.739 -2.378 0.622
O 0.549 0.165 -2.461
C -1.570 2.733 0.257
C -0.407 -0.238 -1.831
H 1.439 1.478 -0.588
H -1.506 0.132 -0.046
H -0.118 1.537 2.049
C 0.728 1.199 1.446
H -1.910 -1.728 -2.132
H -1.036 -0.543 2.570
N -0.543 2.800 -1.877
H 0.776 -4.193 1.252
C -0.624 2.031 -0.636
H -0.260 -2.220 -2.606
C -1.250 0.668 -0.959
H -1.010 -3.008 2.495
C -0.243 -2.447 1.978
C -0.258 -1.056 2.019
N -2.284 3.266 0.995
C -0.851 -1.672 -1.878
H 2.522 -2.886 0.076
C 0.759 -3.113 1.281
H 1.061 2.962 0.269
C 1.718 -0.989 0.663

Rotational constants (GHz): 0.822, 0.425, 0.355